Tautomeric equilibria, calculated (gas phase, 298.15 K, ±1.5 to 4 kJ/mol)

tautomer A	tautomer B	ΔH (A to B) (kJ/mol)	ΔG (A to B) (kJ/mol)	B at equilibrium (%)
CCOc1nnc[nH]1	CCOc1nc[nH]n1	-21.2	-20.3	>99
CCOc1nnc[nH]1	CCOc1ncn[nH]1	-27.1	-27.1	>99
CCOc1nnn[nH]1	CCOc1nn[nH]n1	-0.7	-0.1	51
CCOc1nonc1O	CCOc1no[nH]c1=O	28.7	28.2	<1
CCOc1scc2c(OC(CNC(C)=O)OC)cc(O)c(CC)c12	CCOc1scc2c1C(CC)C(=O)C=C2OC(CNC(C)=O)OC	-0.5	-1.0	60
CCOc1scc2c(OC(CNC(C)=O)OC)cc(O)c(CC)c12	C=C(O)NCC(OC)OC1=CC(=O)C(CC)c2c1csc2OCC	108.2	112.7	<1
CCOc1scc2c(OC(CNC(C)=O)OC)cc(O)c(CC)c12	CCOc1scc2c1C(CC)C(=O)C=C2OC(CN=C(C)O)OC	55.0	59.7	<1
CCOc1scc2c(OC(CNC(C)=O)OC)cc(O)c(CC)c12	C=C(O)NCC(OC)Oc1cc(O)c(CC)c2c(OCC)scc12	109.5	113.4	<1
CCP(C)c1ccc(O)cc1S	CCP(C)C1C=CC(O)=CC1=S	73.9	76.6	<1
CCP(C)c1ccc(O)cc1S	CCP(C)C1=CCC(=O)CC1=S	81.0	80.7	<1
CCP(C)c1ccc(O)cc1S	CCP(C)C1=CC=C(O)CC1=S	95.7	95.8	<1
CCP(C)c1ccc(O)cc1S	CCP(C)C1=CCC(O)=CC1=S	77.9	79.7	<1
CCP(C)c1nn[nH]n1	CCP(C)c1nnn[nH]1	-3.7	-3.6	81